Calculated electron affinities of radicals (isolated molecules, 298.15 K, ±0.02 eV)

| radical | anion | electron affinity (eV) |
| --- | --- | --- |
| COc1ccc(C(=O)[CH]C=O)cc1 | COc1ccc(C(=O)[CH-]C=O)cc1 | 2.943 |